Bonds broken and formed, calculated (isolated molecules, 298.15 K, bond dissociation enthalpies in kJ/mol, ±3 kJ/mol):

O=Cc1cccc2cc(CO)[nH]c12 + ClCl -> OCc1cc2cccc(Cl)c2[nH]1 + O=CCl
Broken: C-C in O=Cc1cccc2cc(CO)[nH]c12 438.7, Cl-Cl in ClCl 242.0
Formed: C-Cl in OCc1cc2cccc(Cl)c2[nH]1 412.9, C-Cl in O=CCl 347.1
ΔH = 680.7 - 760.0 = -79.3 kJ/mol

O=Cc1cccc2cc(Cc3ccccc3)[nH]c12 + O -> O=C(O)c1cccc2cc(Cc3ccccc3)[nH]c12 + [H][H]
Broken: C-H in O=Cc1cccc2cc(Cc3ccccc3)[nH]c12 385.3, O-H in O 496.4
Formed: C-O in O=C(O)c1cccc2cc(Cc3ccccc3)[nH]c12 460.4, H-H in [H][H] 435.4
ΔH = 881.7 - 895.8 = -14.1 kJ/mol

O=Cc1cccc2cc(Cl)[nH]c12 + OO -> O + O=C(O)c1cccc2cc(Cl)[nH]c12
Broken: H-C in O=Cc1cccc2cc(Cl)[nH]c12 386.8, O-O in OO 209.5
Formed: H-O in O 496.4, C-O in O=C(O)c1cccc2cc(Cl)[nH]c12 462.5
ΔH = 596.3 - 958.9 = -362.6 kJ/mol